Tautomers, calculated (gas phase, 298.15 K, from a machine-learned potential, ±1.9 kJ/mol):

tautomer A: tautomer B | ΔH (A to B) (kJ/mol) | ΔG (A to B) (kJ/mol) | B at equilibrium (%)
- CC(=O)CC=NCN(C)C: CC(=O)C=CNCN(C)C | -37.6 | -35.7 | >99
- CC(=O)CC=NCN(C)C: C=C(O)CC=NCN(C)C | 43.9 | 47.8 | <1
- CC(=O)CC=NCN(C)C: CC(O)=CC=NCN(C)C | 16.0 | 24.0 | <1
- CC(=O)CC=NCN(C)C: C=C(O)C=CNCN(C)C | 42.8 | 45.6 | <1
- N#CC(=O)C1CC1: N#CC(O)=C1CC1 | 79.1 | 78.5 | <1
- CC(=O)OC1CCN(C(N)=O)C1: CC(=O)OC1CCN(C(=N)O)C1 | 61.8 | 62.2 | <1
- CC(=O)OC1CCN(C(N)=O)C1: C=C(O)OC1CCN(C(N)=O)C1 | 109.5 | 113.2 | <1
- CC(=O)OC1CCN(C(N)=O)C1: C=C(O)OC1CCN(C(=N)O)C1 | 172.3 | 175.4 | <1
- COCC(=O)c1cccc(C(C)(C)C)c1: COC=C(O)c1cccc(C(C)(C)C)c1 | 27.9 | 27.0 | <1